Calculated positions (Å), a relaxed molecule. Atoms in the order of the SMILES, hydrogens last

atom  x (Å)  y (Å)  z (Å)
O1    -1.13  -1.88  2.49
C2    -0.17  -1.18  2.36
O3    0.78   -1.05  3.29
C4    0.09   -0.28  1.15
N5    -0.86  -0.62  0.11
C6    -1.05  0.44   -0.84
C7    -2.16  0.24   -1.88
C8    -2.41  1.76   -1.83
C9    -1.72  1.78   -0.44
C10   1.50   -0.42  0.64
C11   1.97   -1.35  -0.25
C12   3.35   -1.20  -0.52
C13   3.91   -0.15  0.15
S14   2.75   0.65   1.13
H15   0.52   -1.62  4.03
H16   -0.04  0.74   1.53
H17   -1.73  -0.90  0.54
H18   -0.10  0.64   -1.34
H19   -1.90  -0.22  -2.83
H20   -3.00  -0.30  -1.44
H21   -1.81  2.29   -2.57
H22   -3.43  2.11   -1.89
H23   -2.45  1.62   0.35
H24   -1.09  2.63   -0.19
H25   1.33   -2.10  -0.69
H26   3.91   -1.83  -1.19
H27   4.93   0.20   0.13

Bonds of each atom but hydrogen, with their lengths:
O1: C2 1.20
C2: O1 1.20, O3 1.34, C4 1.53
O3: C2 1.34, H15 0.97
C4: C2 1.53, N5 1.45, C10 1.51, H16 1.10
N5: C4 1.45, C6 1.44, H17 1.01
C6: N5 1.44, C7 1.53, C9 1.55, H18 1.09
C7: C6 1.53, C8 1.54, H19 1.09, H20 1.09
C8: C7 1.54, C9 1.55, H21 1.09, H22 1.08
C9: C6 1.55, C8 1.55, H23 1.09, H24 1.09
C10: C4 1.51, C11 1.37, S14 1.72
C11: C10 1.37, C12 1.41, H25 1.08
C12: C11 1.41, C13 1.37, H26 1.08
C13: C12 1.37, S14 1.72, H27 1.08
S14: C10 1.72, C13 1.72

Double bond: O1=C2
Aromatic bonds: C10:C11, C10:S14, C11:C12, C12:C13, C13:S14

SMILES: O=C(O)[C@H](NC1CCC1)c1cccs1